## Calculated bonds broken and formed (gas phase, 298.15 K, bond dissociation enthalpies in kcal/mol, machine-learned potential, ±0.5 kcal/mol)

C=Cc1ccnc(C(F)(F)F)n1 + OO (hydrogen peroxide) → C=C(O)c1ccnc(C(F)(F)F)n1 + O (water); broken C-H in C=Cc1ccnc(C(F)(F)F)n1 107.2, O-O in OO (hydrogen peroxide) 50.1; formed C-O in C=C(O)c1ccnc(C(F)(F)F)n1 109.3, H-O in O (water) 118.6; ΔH 157.3 - 227.9 = -70.6 kcal/mol

NN1CC(F)CC1=O + N (ammonia) → NF + NN1CCCC1=O; broken F-C in NN1CC(F)CC1=O 112.4, N-H in N (ammonia) 107.2; formed F-N in NF 69.7, C-H in NN1CCCC1=O 98.6; ΔH 219.6 - 168.3 = 51.3 kcal/mol

CN1CCN(Br)CC1 + CCl (chloromethane) → CC (ethane) + ClN1CCN(Br)CC1; broken C-N in CN1CCN(Br)CC1 79.8, C-Cl in CCl (chloromethane) 83.6; formed C-C in CC (ethane) 90.0, N-Cl in ClN1CCN(Br)CC1 57.8; ΔH 163.4 - 147.8 = 15.6 kcal/mol

CC(=O)OCC(O)CC#N + C (methane) → COCC(O)CC#N + CC=O (acetaldehyde); broken O-C in CC(=O)OCC(O)CC#N 100.8, C-H in C (methane) 104.7; formed O-C in COCC(O)CC#N 85.2, C-H in CC=O (acetaldehyde) 89.1; ΔH 205.5 - 174.3 = 31.2 kcal/mol